Electron affinities of radicals (computed, isolated molecules, 298.15 K, ±1.8 kJ/mol):

radical: anion, electron affinity (kJ/mol)
[C]#CCCCF: [C-]#CCCCF, 294.4
[C]#CCCCCl: [C-]#CCCCCl, 300.3